**Tautomeric equilibria (computed, gas phase, 298.15 K, ±1.4 to 3 kJ/mol)**

| tautomer A | tautomer B | ΔH (A to B) (kJ/mol) | ΔG (A to B) (kJ/mol) | B at equilibrium (%) |
| --- | --- | --- | --- | --- |
| COC(O)=CC(C)CCl | COC(=O)CC(C)CCl | -107 | -106 | >99 |
| CC(O)=CC(O)=C(O)Cc1ccc(F)cc1 | CC(=O)CC(O)C(=O)Cc1ccc(F)cc1 | -56 | -57 | >99 |
| C=C(O)C=C(O)C(O)Cc1ccc(F)cc1 | CC(=O)CC(O)C(=O)Cc1ccc(F)cc1 | -76 | -77 | >99 |
| CC(O)=CC(=O)C(O)Cc1ccc(F)cc1 | CC(=O)CC(O)C(=O)Cc1ccc(F)cc1 | 11 | 7 | 6 |
| CC(=O)C=C(O)C(O)Cc1ccc(F)cc1 | CC(=O)CC(O)C(=O)Cc1ccc(F)cc1 | 0 | 0 | 51 |
| C#CC=NC(=C)O | C#CC=NC(C)=O | -58 | -61 | >99 |
| CC(O)=NCCCN=C(C)O | CC(=O)NCCCNC(C)=O | -117 | -124 | >99 |
| C=C(O)NCCCNC(=C)O | CC(=O)NCCCNC(C)=O | -227 | -233 | >99 |
| C=C(O)NCCCN=C(C)O | CC(=O)NCCCNC(C)=O | -175 | -178 | >99 |
| C=C(O)NCCCNC(C)=O | CC(=O)NCCCNC(C)=O | -115 | -119 | >99 |